Calculated geometry and vibrations of O=C[C@H]1CCC[C@H](NO)C1, C7H13NO2 (isolated molecules, Å, at the energy minimum)

Frequencies (harmonic, cm-1): 72, 104, 130, 158, 229, 243, 313, 319, 354, 373, 451, 471, 494, 608, 681, 778, 833, 860, 882, 904, 929, 944, 1000, 1012, 1037, 1062, 1093, 1112, 1136, 1154, 1190, 1235, 1251, 1291, 1301, 1336, 1337, 1364, 1365, 1383, 1390, 1402, 1420, 1426, 1482, 1491, 1496, 1505, 1511, 1778, 2904, 2968, 3006, 3023, 3036, 3042, 3049, 3069, 3089, 3095, 3102, 3471, 3838
Zero-point energy: 529 kJ/mol
Entropy at 298.15 K (vibrations below 60 cm^-1 counted as 60): 406.5 J/(mol K)
Rotational constants (GHz): 2.044, 0.937, 0.775

23
O=C[C@H]1CCC[C@H](NO)C1 C7H13NO2
H -0.517 1.169 2.591
C -1.147 -0.057 0.258
H -1.969 -3.114 0.935
C 0.067 1.548 1.730
H 1.629 -1.428 -1.264
C 1.404 0.705 -0.991
C -0.604 1.370 0.388
C -0.020 -1.060 0.075
H -1.738 -0.322 1.137
C 0.304 1.741 -0.779
O -1.068 -2.858 1.143
C 0.824 -0.699 -1.139
H -1.806 -0.118 -0.611
N -0.570 -2.396 -0.128
H -1.463 2.051 0.422
O 1.141 2.069 1.906
H 0.744 2.722 -0.605
H 0.619 -1.049 0.970
H 0.194 -0.754 -2.031
H 0.209 -3.021 -0.308
H 1.986 0.961 -1.877
H -0.309 1.808 -1.681
H 2.089 0.730 -0.142